**Computed vibrations of NC(=O)c1nc(O)nc([C@@H](O)[C@H]2CNCC[C@@H]2C(F)F)c1Cl, C12H15ClF2N4O3 (isolated molecules, harmonic)**

Harmonic vibrations (cm^-1): 22, 25, 33, 48, 68, 94, 102, 141, 154, 161, 176, 204, 227, 244, 259, 262, 291, 318, 321, 348, 360, 368, 382, 422, 443, 457, 458, 462, 514, 521, 528, 551, 594, 609, 631, 676, 716, 727, 729, 762, 790, 806, 821, 833, 886, 904, 933, 969, 1002, 1014, 1035, 1054, 1086, 1104, 1108, 1114, 1133, 1144, 1158, 1178, 1192, 1200, 1210, 1244, 1260, 1281, 1301, 1309, 1320, 1332, 1333, 1353, 1369, 1388, 1391, 1408, 1422, 1431, 1440, 1448, 1461, 1485, 1488, 1495, 1504, 1515, 1599, 1607, 1626, 1777, 2937, 2941, 3020, 3049, 3057, 3071, 3083, 3089, 3115, 3132, 3538, 3605, 3709, 3746, 3808
Zero-point energy: 179.5 kcal/mol
Entropy at 298.15 K (vibrations below 60 cm^-1 counted as 60): 613.5 J/(mol K)
Rotational constants (GHz): 0.397, 0.191, 0.160